**Conformers of COC[C@]1(S(=O)(=O)CN(C)C)C[C@@H](B(O)O)N[C@@H]1CO, calculated (isolated molecules, atoms numbered as in the SMILES, hydrogens last, ±0.1 kcal/mol)**

| conformer | shape | energy above the lowest (kcal/mol) |
| --- | --- | --- |
| 1 | C1-O2-C3-C4 177°; O2-C3-C4-S5 -64°; C3-C4-S5-O6 -174°; C4-S5-C8-N9 138°; S5-C8-N9-C10 61°; hydrogen bond O20-H···N17 2.14 Å | 0.00 |
| 2 | C1-O2-C3-C4 168°; O2-C3-C4-S5 -63°; C3-C4-S5-O6 94°; C4-S5-C8-N9 -61°; S5-C8-N9-C10 161°; hydrogen bond N17-H···N9 2.13 Å; hydrogen bond O20-H···N17 2.16 Å | 0.40 |
| 3 | C1-O2-C3-C4 -176°; O2-C3-C4-S5 -61°; C3-C4-S5-O6 -40°; C4-S5-C8-N9 -175°; S5-C8-N9-C10 -134°; hydrogen bond O15-H···N17 2.15 Å | 4.24 |
| 4 | C1-O2-C3-C4 -174°; O2-C3-C4-S5 56°; C3-C4-S5-O6 162°; C4-S5-C8-N9 -65°; S5-C8-N9-C10 161°; hydrogen bond N17-H···O15 2.29 Å; hydrogen bond O20-H···N17 2.11 Å | 6.99 |
| 5 | C1-O2-C3-C4 -164°; O2-C3-C4-S5 -53°; C3-C4-S5-O6 -144°; C4-S5-C8-N9 -177°; S5-C8-N9-C10 68° | 8.38 |